## Heats of reaction, computed (isolated molecules, 298.15 K, machine-learned potential, ±2 kJ/mol)

reaction	ΔH (kJ/mol)
CC(O)CON=O = CC(=O)CON=O + hydrogen ([H][H])	72
FC1CCCC1Cl + water (O) = OC1CCCC1F + hydrogen chloride (Cl)	22